## Heats of reaction (computed, isolated molecules, 298.15 K, from a machine-learned potential, ±0.7 kcal/mol)

reaction                                                                              heat of reaction (kcal/mol)
COOCCCCO + C (methane) = CCCCOOC + CO (methanol)                                      7.3
COOCCCCO + [H][H] (hydrogen) = CO (methanol) + OCCCCO                                 -67.1
COP(=O)(CCCCC#N)OC + ClCl (chlorine) = COP(=O)(CCCCC#N)OCCl + Cl (hydrogen chloride)  -28.8
COP(=O)(CCCCC#N)OC + O (water) = CO (methanol) + COP(=O)(O)CCCCC#N                    4.4
COP(=O)(CCCCF)OC + ClCl (chlorine) = COP(=O)(CCC(Cl)CF)OC + Cl (hydrogen chloride)    -29.9
COP(=O)(CCCCF)OC + C (methane) = CCCCF + COP(C)(=O)OC                                 1.9